Electron affinities of radicals (computed, isolated molecules, 298.15 K, from a machine-learned potential, ±0.019 eV)

radical,anion,electron affinity (eV)
ClC1=N[N]C(Br)=N1,Clc1n[n-]c(Br)n1,3.931